One bond to hydrogen stretched or pressed, calculated positions (Å) and forces (kcal/mol/Å, ±0.2). Atoms in the order of the SMILES, hydrogens last

molecule                             bond    relaxed length (Å)  length (Å)  force on H, away from its neighbour (kcal/mol/Å)  energy above the relaxed shape (kcal/mol)
C=C(N)CO/C=C/c1ccc([N+](=O)[O-])cc1  C4–H21  1.094               1.313       -86.7                                             11.7

C=C(N)CO/C=C/c1ccc([N+](=O)[O-])cc1

atom x y z Fx Fy Fz
C1 0.284 4.793 -2.125 0.0 -0.1 0.1
C2 -0.366 3.635 -2.277 1.1 -6.0 -2.7
N3 -1.375 3.397 -3.208 0.4 0.7 -0.1
C4 0.044 2.413 -1.519 25.2 -48.6 -44.8
O5 -1.132 1.834 -0.954 8.0 0.9 -5.3
C6 -0.969 0.679 -0.279 -0.4 -1.3 1.2
C7 0.181 0.029 -0.044 0.2 0.4 -0.3
C8 0.254 -1.222 0.713 -0.5 0.1 0.0
C9 -0.847 -2.071 0.890 -0.3 0.0 -0.1
C10 -0.743 -3.229 1.641 0.5 -0.6 0.5
C11 0.483 -3.553 2.205 -0.1 0.5 -0.2
N12 0.599 -4.778 3.000 0.4 0.8 -0.4
O13 1.697 -5.050 3.464 -0.3 -0.3 0.1
O14 -0.409 -5.453 3.153 -0.2 -0.5 0.1
C15 1.602 -2.755 2.031 -0.4 0.0 -0.2
C16 1.476 -1.594 1.284 0.5 -0.6 0.3
H17 1.098 4.872 -1.423 0.8 0.0 0.3
H18 0.031 5.665 -2.712 -0.2 -0.1 0.4
H19 -1.788 4.232 -3.588 -0.2 0.7 0.1
H20 -2.078 2.760 -2.869 -0.3 -0.7 -0.1
H21 0.594 1.538 -2.329 -36.1 57.8 53.6
H22 0.749 2.673 -0.730 1.9 -3.8 -2.5
H23 -1.919 0.320 0.089 0.0 0.2 -0.1
H24 1.122 0.443 -0.377 -0.1 0.1 0.0
H25 -1.792 -1.837 0.421 0.2 0.0 0.2
H26 -1.584 -3.889 1.784 -0.3 0.1 -0.1
H27 2.539 -3.045 2.477 0.2 0.1 0.1
H28 2.339 -0.957 1.146 0.1 0.2 0.0